## Isomers (calculated, gas phase, 298.15 K)

### C14H20N2OS (±0.8 kcal/mol)

| isomer | enthalpy above the lowest of these (kcal/mol) |
| --- | --- |
| NC(=O)N1CCCCCC[C@@H]1Sc1ccccc1 | 0.0 |
| CN(CC(=O)Nc1ccccc1)[C@@H]1CCCSC1 | 11.7 |
| O=C(Cc1c[nH]cn1)[C@@H]1SC[C@@H]2CCCCC[C@H]21 | 12.0 |
| c1csc(N[C@@]23CCC[C@@H]2[C@H]2OCC[C@H]2CC3)n1 | 15.1 |
| CN(C)c1ccccc1S[C@@H]1CCN[C@@H](C=O)C1 | 35.8 |
| CN(C/C=N/O)c1cccc2c1CCC[C@@H](S)C2 | 58.3 |

### C6H9FO (±0.18 kcal/mol)

| isomer | enthalpy above the lowest of these (kcal/mol) |
| --- | --- |
| F[C@@H]1O[C@H]1C1CCC1 | 0.0 |
| F[C@@H]1O[C@@H]1C1CCC1 | 0.7 |